Calculated positions (pm), a relaxed molecule. Atoms in the order of the SMILES, hydrogens last

## C=C(C)COC(=O)C[C@@H]1CO1

atom x y z
C1 165.2 89.6 336.7
C2 138.3 3.9 238.1
C3 234.9 -100.7 191.6
C4 5.0 6.3 170.6
O5 27.4 27.1 29.5
C6 -83.6 26.4 -45.7
O7 -194.4 10.0 -1.4
C8 -50.6 48.8 -190.9
C9 -173.9 52.4 -276.1
C10 -221.7 -67.2 -344.3
O11 -151.2 34.9 -416.0
H12 93.1 164.1 367.3
H13 259.5 86.6 389.4
H14 192.2 -200.5 203.7
H15 256.9 -87.9 85.6
H16 328.0 -95.8 247.4
H17 -58.3 86.1 208.8
H18 -47.8 -88.4 183.0
H19 16.0 -30.6 -224.6
H20 5.2 142.1 -199.5
H21 -246.2 129.2 -251.8
H22 -167.2 -160.0 -332.1
H23 -326.6 -76.4 -369.0

Bonds of each atom but hydrogen, with their lengths:
C1: C2 133.4, H12 108.1, H13 108.1
C2: C1 133.4, C3 149.8, C4 149.4
C3: C2 149.8, H14 109.2, H15 109.0, H16 108.7
C4: C2 149.4, O5 144.4, H17 108.8, H18 109.1
O5: C4 144.4, C6 134.1
C6: O5 134.1, O7 120.4, C8 150.6
O7: C6 120.4
C8: C6 150.6, C9 149.9, H19 109.0, H20 109.1
C9: C8 149.9, C10 145.7, O11 142.8, H21 108.2
C10: C9 145.7, O11 143.3, H22 108.3, H23 108.2
O11: C9 142.8, C10 143.3

Double bonds: C1=C2, C6=O7